Calculated dissociation curves (gas phase, molecules kept rigid in the shapes that they have in contact, zero with the same shapes far apart, from a machine-learned potential, ±0.1 kcal/mol)

acetone (CC(C)=O) and isobutane (CC(C)C), C···C

| distance (Å) | energy (kcal/mol) |
| --- | --- |
| 3.18 | -1.0 |
| 3.38 | -2.3 |
| 3.58 | -2.6 |
| 3.78 | -2.4 |
| 3.98 | -2.1 |
| 4.28 | -1.6 |
| 4.58 | -1.1 |
| 5.08 | -0.7 |
| 5.58 | -0.4 |
| 6.58 | -0.1 |
| 7.58 | -0.1 |
| 9.58 | 0.0 |

C=NCCC#N and acetylene (C#C), N···C

| distance (Å) | energy (kcal/mol) |
| --- | --- |
| 2.85 | -1.7 |
| 3.05 | -3.7 |
| 3.25 | -4.2 |
| 3.45 | -4.0 |
| 3.65 | -3.5 |
| 3.95 | -2.6 |
| 4.25 | -1.9 |
| 4.75 | -1.1 |
| 5.25 | -0.7 |
| 6.25 | -0.3 |
| 7.25 | -0.1 |
| 9.25 | 0.0 |

CC(=O)/C=C/Cl and acetylene (C#C), O···C

| distance (Å) | energy (kcal/mol) |
| --- | --- |
| 2.83 | -1.4 |
| 3.03 | -3.2 |
| 3.23 | -3.6 |
| 3.43 | -3.4 |
| 3.63 | -3.0 |
| 3.93 | -2.3 |
| 4.23 | -1.7 |
| 4.73 | -1.0 |
| 5.23 | -0.6 |
| 6.23 | -0.3 |
| 7.23 | -0.1 |
| 9.23 | 0.0 |

C#C[N+](=O)[O-] and hydrogen fluoride (F), O···H

| distance (Å) | energy (kcal/mol) |
| --- | --- |
| 1.44 | -0.9 |
| 1.64 | -4.9 |
| 1.84 | -5.7 |
| 2.04 | -5.3 |
| 2.24 | -4.6 |
| 2.54 | -3.4 |
| 2.84 | -2.5 |
| 3.34 | -1.5 |
| 3.84 | -1.0 |
| 4.84 | -0.4 |
| 5.84 | -0.2 |
| 7.84 | 0.0 |

CC(=O)[SiH3] and dimethyl sulfide (CSC), Si···S

| distance (Å) | energy (kcal/mol) |
| --- | --- |
| 3.03 | -2.7 |
| 3.23 | -4.4 |
| 3.43 | -4.8 |
| 3.63 | -4.6 |
| 3.83 | -4.0 |
| 4.13 | -3.2 |
| 4.43 | -2.4 |
| 4.93 | -1.4 |
| 5.43 | -0.8 |
| 6.43 | -0.3 |
| 7.43 | -0.1 |
| 9.43 | 0.0 |

CCC(=S)OC and trimethylamine (CN(C)C), S···N

| distance (Å) | energy (kcal/mol) |
| --- | --- |
| 3.41 | -3.2 |
| 3.61 | -4.4 |
| 3.81 | -4.8 |
| 4.01 | -4.6 |
| 4.21 | -4.1 |
| 4.51 | -3.3 |
| 4.81 | -2.6 |
| 5.31 | -1.6 |
| 5.81 | -1.0 |
| 6.81 | -0.4 |
| 7.81 | -0.2 |
| 9.81 | -0.1 |